Conformers, computed (isolated molecules, atoms numbered as in the SMILES, hydrogens last, from a machine-learned potential, ±0.004 eV):

CP(C)CSSCCCl

conformer,shape,ΔE (eV)
1,C1-P2-C4-S5 71°; P2-C4-S5-S6 74°; C4-S5-S6-C7 -91°; S5-S6-C7-C8 -67°; S6-C7-C8-Cl9 179°,0.000
2,C1-P2-C4-S5 -50°; P2-C4-S5-S6 180°; C4-S5-S6-C7 85°; S5-S6-C7-C8 69°; S6-C7-C8-Cl9 -178°,0.021
3,C1-P2-C4-S5 -54°; P2-C4-S5-S6 175°; C4-S5-S6-C7 -97°; S5-S6-C7-C8 66°; S6-C7-C8-Cl9 178°,0.045
4,C1-P2-C4-S5 179°; P2-C4-S5-S6 173°; C4-S5-S6-C7 -85°; S5-S6-C7-C8 -70°; S6-C7-C8-Cl9 178°,0.049
5,C1-P2-C4-S5 178°; P2-C4-S5-S6 -175°; C4-S5-S6-C7 -85°; S5-S6-C7-C8 -70°; S6-C7-C8-Cl9 178°,0.050

C#C[C@@H]1CCN(S(C)(=O)=O)C1

conformer,shape,ΔE (eV)
1,C5-N6-S7-C8 -73°,0.000
2,C5-N6-S7-C8 74°,0.008
3,C5-N6-S7-C8 -141°,0.019
4,C5-N6-S7-C8 101°,0.028
5,C5-N6-S7-C8 72°,0.034

C=C[C@@H](N/C=C/c1ccc([N+](=O)[O-])cc1)C(N)=O

conformer,shape,ΔE (eV)
1,C1-C2-C3-N4 126°; C2-C3-N4-C5 -72°; C3-N4-C5-C6 -154°; C5-C6-C7-C8 -164°; C9-C10-N11-O12 -180°,0.000
2,C1-C2-C3-N4 126°; C2-C3-N4-C5 -166°; C3-N4-C5-C6 -15°; C5-C6-C7-C8 6°; C9-C10-N11-O12 1°,0.000
3,C1-C2-C3-N4 -125°; C2-C3-N4-C5 -158°; C3-N4-C5-C6 -15°; C5-C6-C7-C8 12°; C9-C10-N11-O12 -1°,0.032
4,C1-C2-C3-N4 13°; C2-C3-N4-C5 -88°; C3-N4-C5-C6 153°; C5-C6-C7-C8 -7°; C9-C10-N11-O12 2°,0.061
5,C1-C2-C3-N4 12°; C2-C3-N4-C5 57°; C3-N4-C5-C6 -159°; C5-C6-C7-C8 11°; C9-C10-N11-O12 1°,0.089

C=C[C@@H](N/C=C\c1ccc([N+](=O)[O-])cc1)C(N)=O

conformer,shape,ΔE (eV)
1,C1-C2-C3-N4 127°; C2-C3-N4-C5 -73°; C3-N4-C5-C6 -161°; C5-C6-C7-C8 155°; C9-C10-N11-O12 1°; hydrogen bond N4-H···O18 2.11 Å,0.000
2,C1-C2-C3-N4 122°; C2-C3-N4-C5 -52°; C3-N4-C5-C6 170°; C5-C6-C7-C8 26°; C9-C10-N11-O12 -1°,0.044
3,C1-C2-C3-N4 -12°; C2-C3-N4-C5 -78°; C3-N4-C5-C6 -163°; C5-C6-C7-C8 -25°; C9-C10-N11-O12 1°; hydrogen bond N4-H···O18 2.07 Å,0.084
4,C1-C2-C3-N4 14°; C2-C3-N4-C5 58°; C3-N4-C5-C6 -157°; C5-C6-C7-C8 149°; C9-C10-N11-O12 -180°,0.087

OC[C@@]1(CS[C@@H]2CCCN2)SC[C@@H](/C=N/O)[C@@H](OC(F)(F)F)S1

conformer,shape,ΔE (eV)
1,H24-O1-C2-C3 69°; O1-C2-C3-C4 58°; C2-C3-C4-S5 60°; C3-C4-S5-C6 98°; C4-S5-C6-C7 172°; C2 on C3 axial; C4 on C3 equatorial; C14 on C13 equatorial; O18 on C17 axial,0.000
2,H24-O1-C2-C3 -57°; O1-C2-C3-C4 -56°; C2-C3-C4-S5 -60°; C3-C4-S5-C6 98°; C4-S5-C6-C7 -104°; C2 on C3 axial; C4 on C3 equatorial; C14 on C13 equatorial; O18 on C17 axial,0.048
3,H24-O1-C2-C3 -97°; O1-C2-C3-C4 52°; C2-C3-C4-S5 60°; C3-C4-S5-C6 -110°; C4-S5-C6-C7 -159°; hydrogen bond O1-H···N10 1.86 Å,0.078
4,H24-O1-C2-C3 -51°; O1-C2-C3-C4 -171°; C2-C3-C4-S5 -58°; C3-C4-S5-C6 -124°; C4-S5-C6-C7 -178°; C2 on C3 equatorial; C4 on C3 axial; C14 on C13 axial; O18 on C17 equatorial,0.111
5,H24-O1-C2-C3 62°; O1-C2-C3-C4 63°; C2-C3-C4-S5 -176°; C3-C4-S5-C6 -178°; C4-S5-C6-C7 65°; C2 on C3 axial; C4 on C3 equatorial; C14 on C13 equatorial; O18 on C17 axial,0.114

C=CC/N=C(/C[S@@](C)=O)OC

conformer,shape,ΔE (eV)
1,C1-C2-C3-N4 0°; C2-C3-N4-C5 176°; N4-C5-C6-S7 92°; C5-C6-S7-C8 -55°; N4-C5-O10-C11 179°,0.000
2,C1-C2-C3-N4 -15°; C2-C3-N4-C5 83°; N4-C5-C6-S7 86°; C5-C6-S7-C8 -70°; N4-C5-O10-C11 -171°,0.006
3,C1-C2-C3-N4 -128°; C2-C3-N4-C5 173°; N4-C5-C6-S7 94°; C5-C6-S7-C8 -54°; N4-C5-O10-C11 177°,0.015
4,C1-C2-C3-N4 130°; C2-C3-N4-C5 -177°; N4-C5-C6-S7 93°; C5-C6-S7-C8 -56°; N4-C5-O10-C11 177°,0.024
5,C1-C2-C3-N4 5°; C2-C3-N4-C5 -91°; N4-C5-C6-S7 92°; C5-C6-S7-C8 -57°; N4-C5-O10-C11 179°,0.029